Computed positions (bohr) and forces (hartree/bohr, ±0.00018), one bond to hydrogen stretched or pressed. Atoms in the order of the SMILES, hydrogens last

| molecule | bond | relaxed length (bohr) | length (bohr) | force on H, away from its neighbour (hartree/bohr) | energy above the relaxed shape (hartree) |
| --- | --- | --- | --- | --- | --- |
| O=C(Cc1cccs1)[C@H](O)F | O10–H18 | 1.831 | 2.013 | -0.0646 | 0.0067 |
| [SiH3]c1nccc(-c2cccs2)n1 | C8–H18 | 2.039 | 2.652 | -0.0942 | 0.0389 |
| C=CN1C[C@H]1B(O)O | O7–H15 | 1.807 | 1.988 | -0.0716 | 0.0072 |

O=C(Cc1cccs1)[C@H](O)F

| atom | x (bohr) | y (bohr) | z (bohr) | Fx (hartree/bohr) | Fy (hartree/bohr) | Fz (hartree/bohr) |
| --- | --- | --- | --- | --- | --- | --- |
| O1 | 5.121 | -1.794 | -1.559 | -0.0002 | -0.0002 | -0.0004 |
| C2 | 2.914 | -1.205 | -1.515 | 0.0001 | 0.0009 | 0.0000 |
| C3 | 2.011 | 1.498 | -1.355 | 0.0006 | -0.0003 | -0.0003 |
| C4 | -0.028 | 1.850 | 0.573 | -0.0005 | 0.0001 | 0.0003 |
| C5 | -2.566 | 2.120 | 0.176 | 0.0004 | -0.0001 | 0.0007 |
| C6 | -3.972 | 2.282 | 2.461 | 0.0008 | -0.0001 | 0.0003 |
| C7 | -2.469 | 2.114 | 4.552 | 0.0003 | 0.0001 | -0.0006 |
| S8 | 0.649 | 1.773 | 3.754 | -0.0003 | 0.0000 | 0.0000 |
| C9 | 0.912 | -3.289 | -1.787 | 0.0035 | -0.0028 | -0.0010 |
| O10 | 1.991 | -5.609 | -1.826 | 0.0594 | 0.0062 | -0.0127 |
| F11 | -0.273 | -2.742 | -4.083 | -0.0002 | 0.0008 | -0.0002 |
| H12 | 3.652 | 2.683 | -0.990 | 0.0000 | 0.0002 | 0.0000 |
| H13 | 1.251 | 1.992 | -3.209 | 0.0000 | -0.0002 | 0.0001 |
| H14 | -3.391 | 2.184 | -1.688 | -0.0002 | 0.0001 | -0.0006 |
| H15 | -5.993 | 2.518 | 2.549 | -0.0005 | 0.0000 | 0.0000 |
| H16 | -3.018 | 2.196 | 6.508 | -0.0001 | 0.0000 | 0.0002 |
| H17 | -0.556 | -3.210 | -0.351 | 0.0000 | -0.0001 | 0.0002 |
| H18 | 3.941 | -5.342 | -2.249 | -0.0630 | -0.0045 | 0.0141 |

[SiH3]c1nccc(-c2cccs2)n1

| atom | x (bohr) | y (bohr) | z (bohr) | Fx (hartree/bohr) | Fy (hartree/bohr) | Fz (hartree/bohr) |
| --- | --- | --- | --- | --- | --- | --- |
| Si1 | 6.421 | 2.872 | -1.630 | 0.0001 | 0.0002 | 0.0000 |
| C2 | 3.224 | 2.647 | -0.069 | -0.0002 | 0.0000 | -0.0001 |
| N3 | 2.558 | 4.487 | 1.541 | 0.0000 | -0.0001 | 0.0000 |
| C4 | 0.298 | 4.229 | 2.645 | 0.0006 | -0.0007 | -0.0007 |
| C5 | -1.283 | 2.203 | 2.180 | -0.0003 | 0.0004 | 0.0005 |
| C6 | -0.427 | 0.374 | 0.483 | 0.0003 | 0.0011 | 0.0004 |
| C7 | -1.905 | -1.853 | -0.176 | -0.0023 | 0.0044 | 0.0040 |
| C8 | -4.256 | -2.569 | 0.662 | -0.0434 | 0.0429 | 0.0537 |
| C9 | -5.085 | -4.867 | -0.431 | -0.0041 | 0.0006 | 0.0028 |
| C10 | -3.341 | -5.840 | -2.076 | -0.0002 | 0.0012 | 0.0011 |
| S11 | -0.705 | -3.995 | -2.307 | -0.0008 | 0.0002 | 0.0005 |
| N12 | 1.830 | 0.608 | -0.638 | 0.0003 | 0.0000 | 0.0000 |
| H13 | 8.245 | 1.366 | -0.154 | 0.0000 | 0.0000 | 0.0000 |
| H14 | 6.245 | 1.841 | -4.209 | 0.0000 | 0.0000 | 0.0001 |
| H15 | 7.233 | 5.532 | -1.688 | -0.0001 | -0.0002 | 0.0000 |
| H16 | -0.250 | 5.708 | 3.945 | -0.0002 | 0.0003 | 0.0003 |
| H17 | -3.098 | 2.054 | 3.099 | 0.0005 | 0.0000 | -0.0003 |
| H18 | -5.677 | -1.172 | 2.412 | 0.0501 | -0.0499 | -0.0622 |
| H19 | -6.874 | -5.750 | -0.022 | -0.0002 | -0.0002 | -0.0001 |
| H20 | -3.481 | -7.556 | -3.162 | -0.0002 | -0.0002 | 0.0001 |

C=CN1C[C@H]1B(O)O

| atom | x (bohr) | y (bohr) | z (bohr) | Fx (hartree/bohr) | Fy (hartree/bohr) | Fz (hartree/bohr) |
| --- | --- | --- | --- | --- | --- | --- |
| C1 | 1.845 | -2.907 | 3.179 | 0.0000 | -0.0003 | 0.0003 |
| C2 | 2.398 | -2.465 | 0.763 | 0.0000 | 0.0004 | -0.0009 |
| N3 | 0.879 | -1.085 | -0.931 | 0.0003 | -0.0003 | 0.0007 |
| C4 | 1.789 | 1.370 | -1.738 | 0.0000 | -0.0003 | 0.0000 |
| C5 | -0.454 | 1.165 | -0.002 | -0.0002 | -0.0006 | -0.0009 |
| B6 | -3.180 | 1.513 | -1.128 | 0.0024 | 0.0009 | 0.0019 |
| O7 | -4.768 | 3.417 | -0.446 | 0.0240 | 0.0446 | 0.0477 |
| O8 | -3.996 | -0.120 | -2.920 | -0.0006 | 0.0002 | -0.0002 |
| H9 | 0.165 | -2.145 | 4.053 | -0.0001 | 0.0001 | 0.0001 |
| H10 | 3.057 | -4.101 | 4.301 | 0.0000 | 0.0001 | 0.0000 |
| H11 | 4.063 | -3.270 | -0.113 | -0.0001 | -0.0001 | 0.0001 |
| H12 | 3.535 | 2.031 | -0.903 | 0.0002 | 0.0001 | 0.0001 |
| H13 | 1.512 | 1.814 | -3.712 | -0.0001 | 0.0002 | -0.0002 |
| H14 | -0.034 | 1.687 | 1.937 | 0.0000 | 0.0000 | 0.0004 |
| H15 | -3.991 | 4.634 | 0.920 | -0.0261 | -0.0451 | -0.0492 |
| H16 | -2.744 | -1.424 | -3.140 | 0.0002 | 0.0000 | 0.0001 |